Bond dissociation enthalpy by substituent, calculated (isolated molecules, 298.15 K, from a machine-learned potential, ±0.5 kcal/mol)

| substituent | molecule | product | bond dissociation enthalpy (kcal/mol) |
| --- | --- | --- | --- |
| methylsulfonyl | CC(CS(C)(=O)=O)CS(C)(=O)=O | CC([CH]S(C)(=O)=O)CS(C)(=O)=O + [H] | 100.8 |
| nitro | CC(C[N+](=O)[O-])CS(C)(=O)=O | CC([CH]S(C)(=O)=O)C[N+](=O)[O-] + [H] | 99.5 |
| ethynyl | C#CCC(C)CS(C)(=O)=O | C#CCC(C)[CH]S(C)(=O)=O + [H] | 100.0 |
| trifluoromethyl | CC(CC(F)(F)F)CS(C)(=O)=O | CC([CH]S(C)(=O)=O)CC(F)(F)F + [H] | 99.1 |
| hydroxy | CC(CO)CS(C)(=O)=O | CC([CH]S(C)(=O)=O)CO + [H] | 100.0 |
| phenyl | CC(Cc1ccccc1)CS(C)(=O)=O | CC([CH]S(C)(=O)=O)Cc1ccccc1 + [H] | 98.7 |
| isopropyl | CC(C)CC(C)CS(C)(=O)=O | CC(C)CC(C)[CH]S(C)(=O)=O + [H] | 99.0 |
| methoxycarbonyl | COC(=O)CC(C)CS(C)(=O)=O | COC(=O)CC(C)[CH]S(C)(=O)=O + [H] | 100.7 |
| H | CC(C)CS(C)(=O)=O | CC(C)[CH]S(C)(=O)=O + [H] | 100.2 |
| benzyl | CC(CCc1ccccc1)CS(C)(=O)=O | CC([CH]S(C)(=O)=O)CCc1ccccc1 + [H] | 98.3 |
| cyclopropyl | CC(CC1CC1)CS(C)(=O)=O | CC([CH]S(C)(=O)=O)CC1CC1 + [H] | 99.7 |
| carbamoyl | CC(CC(N)=O)CS(C)(=O)=O | CC([CH]S(C)(=O)=O)CC(N)=O + [H] | 100.2 |
| chloro | CC(CCl)CS(C)(=O)=O | CC([CH]S(C)(=O)=O)CCl + [H] | 100.2 |
| methyl | CCC(C)CS(C)(=O)=O | CCC(C)[CH]S(C)(=O)=O + [H] | 99.4 |
| methoxy | COCC(C)CS(C)(=O)=O | COCC(C)[CH]S(C)(=O)=O + [H] | 99.7 |
| bromo | CC(CBr)CS(C)(=O)=O | CC([CH]S(C)(=O)=O)CBr + [H] | 100.1 |
| carboxy | CC(CC(=O)O)CS(C)(=O)=O | CC([CH]S(C)(=O)=O)CC(=O)O + [H] | 100.6 |
| cyano | CC(CC#N)CS(C)(=O)=O | CC([CH]S(C)(=O)=O)CC#N + [H] | 100.7 |
| acetyl | CC(=O)CC(C)CS(C)(=O)=O | CC(=O)CC(C)[CH]S(C)(=O)=O + [H] | 101.7 |
| mercapto | CC(CS)CS(C)(=O)=O | CC([CH]S(C)(=O)=O)CS + [H] | 99.7 |